Bond strengths of COCOCCc1ccccc1, computed (isolated molecules, 298.15 K, machine-learned potential, ±0.02 eV)

| bond | radicals formed | bond dissociation enthalpy (eV) |
| --- | --- | --- |
| C-O | [CH3] + [O]COCCc1ccccc1 | 3.648 |
| C-O | C[O] + [CH2]OCCc1ccccc1 | 3.888 |
| C-O | [CH2]OC + [O]CCc1ccccc1 | 3.889 |
| C-O | COC[O] + [CH2]Cc1ccccc1 | 3.766 |
| C-C | [CH2]OCOC + [CH2]c1ccccc1 | 3.314 |
| C-C | [CH2]COCOC + [c]1ccccc1 | 4.526 |
| C-H | [CH2]OCOCCc1ccccc1 + [H] | 4.243 |
| C-H | CO[CH]OCCc1ccccc1 + [H] | 4.254 |
| C-H | COCO[CH]Cc1ccccc1 + [H] | 4.153 |
| C-H | COCOC[CH]c1ccccc1 + [H] | 3.925 |
| C-H | COCOCCc1[c]cccc1 + [H] | 4.902 |
| C-H | COCOCCc1c[c]ccc1 + [H] | 4.878 |
| C-H | COCOCCc1cc[c]cc1 + [H] | 4.894 |